Distorted molecules: calculated positions (Å) and forces (eV/Å, ±0.009); atoms in the order of the SMILES, hydrogens last

NC(=O)NC(=S)Nc1ccc([N+](=O)[O-])cc1

Energy above the relaxed shape: 0.620 eV

atom x y z Fx Fy Fz
N1 -1.872 4.487 1.077 -0.440 0.994 -1.393
C2 -1.394 3.264 0.852 1.697 -2.885 3.532
O3 -1.048 2.514 1.830 -0.900 1.529 -2.024
N4 -1.258 2.856 -0.430 -0.704 1.000 -1.360
C5 -0.772 1.644 -0.967 -0.143 1.286 -0.365
S6 -0.768 1.541 -2.617 -0.097 -0.093 -0.023
N7 -0.326 0.814 -0.040 0.063 -1.033 -0.726
C8 0.173 -0.480 -0.176 0.524 -0.720 1.317
C9 0.378 -1.144 1.053 0.001 -0.655 -0.476
C10 0.908 -2.450 1.100 -0.983 2.731 -0.776
C11 1.250 -3.000 -0.086 0.897 -0.932 -3.466
N12 1.842 -4.330 -0.128 0.856 -1.834 2.452
O13 2.192 -4.846 -1.180 -0.382 0.586 0.108
O14 2.007 -4.901 0.994 -0.402 0.990 -1.796
C15 1.131 -2.390 -1.373 -1.650 1.790 4.363
C16 0.538 -1.119 -1.348 0.332 0.164 -2.642
H17 -1.902 5.140 0.303 -0.109 -0.083 0.457
H18 -1.848 4.853 2.001 0.091 -0.047 0.401
H19 -1.594 3.516 -1.143 0.386 -0.863 0.291
H20 -0.487 1.109 0.903 -0.165 0.562 0.895
H21 0.064 -0.649 1.954 0.057 0.046 0.295
H22 1.044 -2.942 1.997 0.248 -0.955 1.528
H23 1.372 -2.880 -2.239 0.652 -1.025 -1.784
H24 0.378 -0.596 -2.325 0.173 -0.555 1.193

Nc1ccc([C@H]2[C@@H]3[C@H](c4ccc(N)cc4)[C@H]23)cc1

Energy above the relaxed shape: 10.562 eV

atom x y z Fx Fy Fz
N1 2.172 -5.365 -1.794 -0.429 -4.789 -1.811
C2 1.729 -4.098 -1.466 6.372 -2.572 -4.926
C3 2.490 -3.093 -1.936 -0.440 5.266 1.482
C4 2.146 -1.674 -1.492 5.103 -7.764 -4.581
C5 1.160 -1.597 -0.751 -12.120 0.664 6.953
C6 0.564 -0.217 -0.353 3.751 0.895 -0.586
C7 1.713 0.781 0.034 -27.974 3.899 -2.837
C8 0.650 2.118 -0.290 1.602 -2.763 1.871
C9 -0.484 2.522 0.640 -2.101 -1.948 -3.196
C10 -1.777 2.702 -0.114 6.057 -0.450 7.811
C11 -2.798 3.099 0.665 -4.511 0.318 -0.416
C12 -2.831 3.040 2.010 7.380 -1.001 4.041
N13 -3.773 3.364 2.918 -3.220 0.489 -0.833
C14 -1.394 2.757 2.738 -11.942 2.599 0.896
C15 -0.434 2.403 2.076 9.793 -1.285 -6.106
C16 0.697 1.026 -1.262 1.465 -3.067 1.950
C17 0.205 -2.752 -0.289 9.815 -1.700 -5.810
C18 0.694 -4.077 -0.760 -7.442 8.631 5.944
H19 1.424 -6.183 -1.908 1.991 2.798 0.515
H20 2.782 -5.431 -2.623 -0.526 0.255 0.787
H21 3.370 -3.291 -2.466 0.972 -0.207 -0.833
H22 2.576 -0.849 -1.839 2.265 3.009 -1.499
H23 -0.292 -0.111 0.235 -1.201 -0.702 1.130
H24 2.516 0.696 0.073 22.393 -2.058 0.560
H25 1.306 2.828 -0.605 1.357 2.799 -0.572
H26 -1.636 2.799 -1.066 -0.022 0.312 -5.578
H27 -3.744 3.314 0.169 -0.124 0.186 -0.004
H28 -4.627 3.189 2.411 -0.832 0.502 0.653
H29 -3.892 3.073 3.888 1.074 -0.270 -0.800
H30 -1.508 2.766 3.743 0.080 0.098 3.067
H31 0.609 2.285 2.534 -1.551 -0.284 -0.695
H32 1.048 0.833 -2.261 -0.031 0.921 -0.272
H33 -0.613 -2.548 0.176 -4.851 1.044 2.901
H34 0.065 -4.803 -0.537 -2.149 -3.824 0.800

CC(C)/C=C/C=N\c1ccccc1

Energy above the relaxed shape: 0.494 eV

atom x y z Fx Fy Fz
C1 -1.266 1.712 3.130 -0.506 0.369 0.007
C2 -0.061 1.012 2.515 0.799 0.468 -0.983
C3 1.043 0.762 3.526 -1.470 0.387 2.032
C4 -0.438 -0.296 1.859 -0.034 1.800 1.109
C5 -0.310 -0.502 0.568 -0.534 -2.116 -1.343
C6 -0.759 -1.822 0.013 0.530 0.884 0.461
N7 -0.665 -2.233 -1.184 0.191 -0.458 -0.153
C8 -0.099 -1.401 -2.159 -4.306 2.016 -0.567
C9 1.192 -1.406 -2.493 2.452 -1.484 0.819
C10 1.687 -0.597 -3.482 -0.623 0.987 -0.653
C11 0.841 0.274 -4.169 1.878 0.685 -1.703
C12 -0.501 0.314 -3.892 -1.097 -0.502 1.215
C13 -1.006 -0.497 -2.858 1.397 -0.721 -0.166
H14 -1.010 2.686 3.621 -0.076 -0.855 -0.508
H15 -1.693 1.056 3.900 -0.077 0.219 -0.122
H16 -2.041 1.895 2.348 0.531 -0.093 0.676
H17 0.356 1.662 1.710 -0.288 -0.323 0.448
H18 0.620 0.090 4.328 0.601 0.488 -0.675
H19 1.906 0.322 3.116 0.946 -0.660 -0.610
H20 1.352 1.688 4.044 -0.200 -0.284 -0.293
H21 -0.885 -1.010 2.519 -0.207 -0.621 0.178
H22 0.119 0.202 -0.116 0.133 0.372 -0.124
H23 -1.178 -2.522 0.728 -0.143 0.021 0.141
H24 1.836 -2.103 -1.930 -0.146 0.476 -0.474
H25 2.718 -0.603 -3.714 0.872 -0.080 -0.204
H26 1.275 0.906 -5.013 -0.675 -0.878 1.328
H27 -1.166 0.980 -4.424 0.010 -0.042 -0.019
H28 -2.065 -0.504 -2.645 0.042 -0.056 0.185